Calculated bond strengths (isolated molecules, 298.15 K, from a machine-learned potential, ±0.5 kcal/mol)

COCCCCCF

| bond | radicals formed | bond dissociation enthalpy (kcal/mol) |
| --- | --- | --- |
| C-F | [CH2]CCCCOC + fluorine atom ([F]) | 113.0 |
| C-H | COC[CH]CCCF + hydrogen atom ([H]) | 99.9 |
| C-H | COCCC[CH]CF + hydrogen atom ([H]) | 99.7 |
| C-H | COCCCC[CH]F + hydrogen atom ([H]) | 99.5 |
| C-H | COCC[CH]CCF + hydrogen atom ([H]) | 99.2 |
| C-H | [CH2]OCCCCCF + hydrogen atom ([H]) | 96.2 |
| C-H | CO[CH]CCCCF + hydrogen atom ([H]) | 94.7 |
| C-C | [CH2]CCCOC + [CH2]F | 91.7 |
| C-C | [CH2]CCOC + [CH2]CF | 90.1 |
| C-C | [CH2]COC + [CH2]CCF | 89.8 |
| C-C | [CH2]OC + [CH2]CCCF | 86.3 |
| C-O | methoxy radical (C[O]) + [CH2]CCCCF | 85.8 |
| C-O | methyl radical ([CH3]) + [O]CCCCCF | 83.2 |

COCCCCF

| bond | radicals formed | bond dissociation enthalpy (kcal/mol) |
| --- | --- | --- |
| C-F | [CH2]CCCOC + fluorine atom ([F]) | 113.6 |
| C-H | COC[CH]CCF + hydrogen atom ([H]) | 100.5 |
| C-H | COCC[CH]CF + hydrogen atom ([H]) | 100.3 |
| C-H | COCCC[CH]F + hydrogen atom ([H]) | 99.6 |
| C-H | [CH2]OCCCCF + hydrogen atom ([H]) | 96.2 |
| C-H | CO[CH]CCCF + hydrogen atom ([H]) | 95.1 |
| C-C | [CH2]CCOC + [CH2]F | 92.6 |
| C-C | [CH2]COC + [CH2]CF | 91.5 |
| C-C | [CH2]OC + [CH2]CCF | 87.2 |
| C-O | methoxy radical (C[O]) + [CH2]CCCF | 86.4 |
| C-O | methyl radical ([CH3]) + [O]CCCCF | 83.9 |

COCCCCOC

| bond | radicals formed | bond dissociation enthalpy (kcal/mol) |
| --- | --- | --- |
| C-H | COC[CH]CCOC + hydrogen atom ([H]) | 100.2 |
| C-H | [CH2]OCCCCOC + hydrogen atom ([H]) | 96.0 |
| C-H | CO[CH]CCCOC + hydrogen atom ([H]) | 94.9 |
| C-C | [CH2]COC + [CH2]COC | 90.9 |
| C-C | [CH2]OC + [CH2]CCOC | 86.8 |
| C-O | methoxy radical (C[O]) + [CH2]CCCOC | 86.1 |
| C-O | methyl radical ([CH3]) + COCCCC[O] | 83.4 |

COCCCCOC(C)=O

| bond | radicals formed | bond dissociation enthalpy (kcal/mol) |
| --- | --- | --- |
| C-H | COCC[CH]COC(C)=O + hydrogen atom ([H]) | 100.0 |
| C-H | COC[CH]CCOC(C)=O + hydrogen atom ([H]) | 99.9 |
| C-O | COCCCC[O] + acetyl radical (C[C]=O) | 99.9 |
| C-H | [CH2]C(=O)OCCCCOC + hydrogen atom ([H]) | 98.5 |
| C-H | COCCC[CH]OC(C)=O + hydrogen atom ([H]) | 98.2 |
| C-H | [CH2]OCCCCOC(C)=O + hydrogen atom ([H]) | 96.6 |
| C-H | CO[CH]CCCOC(C)=O + hydrogen atom ([H]) | 95.3 |
| C-C | COCCCCO[C]=O + methyl radical ([CH3]) | 93.8 |
| C-C | [CH2]COC + [CH2]COC(C)=O | 91.5 |
| C-C | [CH2]CCOC + [CH2]OC(C)=O | 90.0 |
| C-O | [CH2]CCCOC + CC([O])=O | 89.6 |
| C-C | [CH2]OC + [CH2]CCOC(C)=O | 87.2 |
| C-O | methoxy radical (C[O]) + [CH2]CCCOC(C)=O | 86.3 |
| C-O | methyl radical ([CH3]) + CC(=O)OCCCC[O] | 83.5 |

COCCCCS

| bond | radicals formed | bond dissociation enthalpy (kcal/mol) |
| --- | --- | --- |
| C-H | COC[CH]CCS + hydrogen atom ([H]) | 99.5 |
| C-H | COCC[CH]CS + hydrogen atom ([H]) | 97.9 |
| C-H | [CH2]OCCCCS + hydrogen atom ([H]) | 96.2 |
| C-H | CO[CH]CCCS + hydrogen atom ([H]) | 94.7 |
| C-H | COCCC[CH]S + hydrogen atom ([H]) | 93.5 |
| C-C | [CH2]COC + [CH2]CS | 89.2 |
| S-H | COCCCC[S] + hydrogen atom ([H]) | 86.6 |
| C-C | [CH2]OC + [CH2]CCS | 86.5 |
| C-O | methoxy radical (C[O]) + [CH2]CCCS | 86.0 |
| C-O | methyl radical ([CH3]) + [O]CCCCS | 83.6 |
| C-C | [CH2]CCOC + [CH2]S | 83.5 |
| C-S | [CH2]CCCOC + sulfanyl radical ([SH]) | 74.8 |

COCCCC[Si](C)(C)C

| bond | radicals formed | bond dissociation enthalpy (kcal/mol) |
| --- | --- | --- |
| C-H | [CH2][Si](C)(C)CCCCOC + hydrogen atom ([H]) | 101.3 |
| C-H | COC[CH]CC[Si](C)(C)C + hydrogen atom ([H]) | 100.1 |
| C-H | COCC[CH]C[Si](C)(C)C + hydrogen atom ([H]) | 96.7 |
| C-H | COCCC[CH][Si](C)(C)C + hydrogen atom ([H]) | 96.3 |
| C-H | [CH2]OCCCC[Si](C)(C)C + hydrogen atom ([H]) | 96.1 |
| C-H | CO[CH]CCC[Si](C)(C)C + hydrogen atom ([H]) | 95.0 |
| C-Si | COCCCC[Si](C)C + methyl radical ([CH3]) | 92.9 |
| C-Si | [CH2]CCCOC + C[Si](C)C | 89.8 |
| C-C | [CH2]COC + [CH2]C[Si](C)(C)C | 87.2 |
| C-C | [CH2]OC + [CH2]CC[Si](C)(C)C | 86.8 |
| C-C | [CH2]CCOC + [CH2][Si](C)(C)C | 86.4 |
| C-O | methoxy radical (C[O]) + [CH2]CCC[Si](C)(C)C | 85.9 |
| C-O | methyl radical ([CH3]) + C[Si](C)(C)CCCC[O] | 83.7 |

COCCCCc1ccc(N)cc1

| bond | radicals formed | bond dissociation enthalpy (kcal/mol) |
| --- | --- | --- |
| C-H | COCCCCc1c[c]c(N)cc1 + hydrogen atom ([H]) | 113.0 |
| C-H | COCCCCc1[c]cc(N)cc1 + hydrogen atom ([H]) | 112.3 |
| C-N | COCCCCc1cc[c]cc1 + amino radical ([NH2]) | 103.8 |
| C-C | [CH2]CCCOC + Nc1cc[c]cc1 | 103.5 |
| C-H | COC[CH]CCc1ccc(N)cc1 + hydrogen atom ([H]) | 99.1 |
| C-H | COCC[CH]Cc1ccc(N)cc1 + hydrogen atom ([H]) | 99.1 |
| C-H | [CH2]OCCCCc1ccc(N)cc1 + hydrogen atom ([H]) | 96.0 |
| C-H | CO[CH]CCCc1ccc(N)cc1 + hydrogen atom ([H]) | 94.8 |
| C-C | [CH2]COC + [CH2]Cc1ccc(N)cc1 | 90.5 |
| N-H | COCCCCc1ccc([NH])cc1 + hydrogen atom ([H]) | 89.8 |
| C-C | [CH2]OC + [CH2]CCc1ccc(N)cc1 | 86.8 |
| C-O | methoxy radical (C[O]) + [CH2]CCCc1ccc(N)cc1 | 85.9 |
| C-H | COCCC[CH]c1ccc(N)cc1 + hydrogen atom ([H]) | 85.7 |
| C-O | methyl radical ([CH3]) + Nc1ccc(CCCC[O])cc1 | 83.5 |
| C-C | [CH2]CCOC + [CH2]c1ccc(N)cc1 | 76.5 |

COCCCN(C)C

| bond | radicals formed | bond dissociation enthalpy (kcal/mol) |
| --- | --- | --- |
| C-H | COC[CH]CN(C)C + hydrogen atom ([H]) | 99.8 |
| C-H | [CH2]OCCCN(C)C + hydrogen atom ([H]) | 96.0 |
| C-H | CO[CH]CCN(C)C + hydrogen atom ([H]) | 95.4 |
| C-H | [CH2]N(C)CCCOC + hydrogen atom ([H]) | 93.0 |
| C-H | COCC[CH]N(C)C + hydrogen atom ([H]) | 92.4 |
| C-C | [CH2]OC + [CH2]CN(C)C | 86.5 |
| C-O | methoxy radical (C[O]) + [CH2]CCN(C)C | 86.1 |
| C-O | methyl radical ([CH3]) + CN(C)CCC[O] | 83.3 |
| C-C | [CH2]COC + [CH2]N(C)C | 82.0 |
| C-N | [CH2]CCOC + C[N]C | 79.6 |
| C-N | C[N]CCCOC + methyl radical ([CH3]) | 77.5 |